**Electron affinities of radicals (calculated, gas phase, 298.15 K, from a machine-learned potential, ±2 kJ/mol)**

radical	anion	electron affinity (kJ/mol)
[CH2]C(=O)OCOC(=O)O	[CH2-]C(=O)OCOC(=O)O	221.7
CC(=O)OCOC([O])=O	CC(=O)OCOC(=O)[O-]	392.0
CC(C)COC([O])=O	CC(C)COC(=O)[O-]	354.6
CCOC([O])=O	CCOC(=O)[O-]	349.0